Bond dissociation enthalpies of C1=CC(c2ccccc2)CO1, computed (isolated molecules, 298.15 K, ±2 kJ/mol)

bond,radicals formed,bond dissociation enthalpy (kJ/mol)
C-C,[CH]1C=COC1 + phenyl radical ([c]1ccccc1),356.8
C-H,[C]1=CC(c2ccccc2)CO1 + hydrogen atom ([H]),485.4
C-H,[C]1=COCC1c1ccccc1 + hydrogen atom ([H]),496.9
C-H,C1=C[C](c2ccccc2)CO1 + hydrogen atom ([H]),310.7
C-H,[c]1ccccc1C1C=COC1 + hydrogen atom ([H]),473.4
C-H,[c]1cccc(C2C=COC2)c1 + hydrogen atom ([H]),470.3
C-H,[c]1ccc(C2C=COC2)cc1 + hydrogen atom ([H]),472.1
C-H,[CH]1OC=CC1c1ccccc1 + hydrogen atom ([H]),393.7